Binding of pairs of molecules, computed (gas phase, best geometry found, against the relaxed molecules far apart, ±0.4 kJ/mol):

| pair | interaction energy (kJ/mol) | closest contact |
| --- | --- | --- |
| NC=C=O with C1CO1 (ethylene oxide) | -24 | H···O 2.10 Å |
| O[C@@H]1C=CCC1 with CNC (dimethylamine) | -36 | H···N 1.88 Å |

14
NC=C=O and C1CO1, interaction energy -24 kJ/mol
N 1.2408 -1.0895 -1.2361
C 0.2276 -1.8687 -0.5895
C -1.0544 -1.5686 -0.6809
O -2.1783 -1.2605 -0.7334
H 1.0148 -0.1036 -1.1961
H 1.3651 -1.3620 -2.2005
H 0.4987 -2.7179 0.0186
C 0.5098 1.2534 1.1902
C -0.8608 1.5847 0.8113
O 0.1759 1.5294 -0.1757
H 1.1277 2.0052 1.6613
H 0.7689 0.2214 1.3866
H -1.5985 0.7974 0.7378
H -1.2374 2.5793 1.0064

24
O[C@@H]1C=CCC1 and CNC, interaction energy -36 kJ/mol
O 0.9099 1.2279 1.1795
C 1.9407 0.7551 0.3318
C 1.6462 1.0511 -1.1184
C 1.3546 -0.0546 -1.8061
C 1.4555 -1.2944 -0.9583
C 2.1072 -0.7793 0.3382
H 0.0712 0.8246 0.8782
H 2.8460 1.2507 0.6801
H 1.6069 2.0598 -1.5046
H 1.0526 -0.0773 -2.8447
H 2.0518 -2.0726 -1.4353
H 0.4652 -1.7263 -0.7864
H 1.6712 -1.2009 1.2417
H 3.1684 -1.0275 0.3313
C -2.4911 1.2793 0.3673
N -1.5726 0.1522 0.2652
C -2.0852 -1.0320 0.9397
H -2.0884 2.1274 -0.1818
H -2.5804 1.5674 1.4138
H -3.4936 1.0512 -0.0117
H -1.4095 -0.0569 -0.7113
H -1.3988 -1.8638 0.7935
H -3.0803 -1.3300 0.5896
H -2.1478 -0.8313 2.0085